Computed effects of one substituent (gas phase, 298.15 K, ±0.03 eV)

Bond dissociation enthalpy:

substituent: molecule, product, bond dissociation enthalpy (eV)
H: CS(=O)(=O)CNC(=O)c1ccccc1, CS(=O)(=O)C[NH] + O=[C]c1ccccc1, 4.243
hydroxymethyl: CS(=O)(=O)CNC(=O)c1cccc(CO)c1, CS(=O)(=O)C[NH] + O=[C]c1cccc(CO)c1, 4.249
acetyl: CC(=O)c1cccc(C(=O)NCS(C)(=O)=O)c1, CC(=O)c1cccc([C]=O)c1 + CS(=O)(=O)C[NH], 4.250
tert-butyl: CC(C)(C)c1cccc(C(=O)NCS(C)(=O)=O)c1, CC(C)(C)c1cccc([C]=O)c1 + CS(=O)(=O)C[NH], 4.251
methylthio: CSc1cccc(C(=O)NCS(C)(=O)=O)c1, CSc1cccc([C]=O)c1 + CS(=O)(=O)C[NH], 4.253
methoxycarbonyl: COC(=O)c1cccc(C(=O)NCS(C)(=O)=O)c1, COC(=O)c1cccc([C]=O)c1 + CS(=O)(=O)C[NH], 4.258
nitro: CS(=O)(=O)CNC(=O)c1cccc([N+](=O)[O-])c1, CS(=O)(=O)C[NH] + O=[C]c1cccc([N+](=O)[O-])c1, 4.266
methylsulfonyl: CS(=O)(=O)CNC(=O)c1cccc(S(C)(=O)=O)c1, CS(=O)(=O)C[NH] + CS(=O)(=O)c1cccc([C]=O)c1, 4.272

substituent: molecule, product, bond dissociation enthalpy (eV)
tert-butyl: CC(=O)Nc1cc2ccc(C(C)(C)C)cc2o1, CC(=O)Nc1cc2[c]cc(C(C)(C)C)cc2o1 + [H], 4.913
isopropyl: CC(=O)Nc1cc2ccc(C(C)C)cc2o1, CC(=O)Nc1cc2[c]cc(C(C)C)cc2o1 + [H], 4.915
methyl: CC(=O)Nc1cc2ccc(C)cc2o1, CC(=O)Nc1cc2[c]cc(C)cc2o1 + [H], 4.919
cyclopropyl: CC(=O)Nc1cc2ccc(C3CC3)cc2o1, CC(=O)Nc1cc2[c]cc(C3CC3)cc2o1 + [H], 4.920
H: CC(=O)Nc1cc2ccccc2o1, CC(=O)Nc1cc2[c]cccc2o1 + [H], 4.925
hydroxy: CC(=O)Nc1cc2ccc(O)cc2o1, CC(=O)Nc1cc2[c]cc(O)cc2o1 + [H], 4.929
ethynyl: C#Cc1ccc2cc(NC(C)=O)oc2c1, C#Cc1c[c]c2cc(NC(C)=O)oc2c1 + [H], 4.937
trifluoromethyl: CC(=O)Nc1cc2ccc(C(F)(F)F)cc2o1, CC(=O)Nc1cc2[c]cc(C(F)(F)F)cc2o1 + [H], 4.953

Proton affinity:

substituent: molecule, product, proton affinity (eV)
cyano: CC(=O)c1nccc(C#N)n1, CC(=O)c1nc(C#N)cc[nH+]1, 9.020
methylsulfonyl: CC(=O)c1nccc(S(C)(=O)=O)n1, CC(=O)c1nc(S(C)(=O)=O)cc[nH+]1, 9.133
formyl: CC(=O)c1nccc(C=O)n1, CC(=O)c1nc(C=O)cc[nH+]1, 9.244
fluoro: CC(=O)c1nccc(F)n1, CC(=O)c1nc(F)cc[nH+]1, 9.284
H: CC(=O)c1ncccn1, CC(=O)c1nccc[nH+]1, 9.470
mercapto: CC(=O)c1nccc(S)n1, CC(=O)c1nc(S)cc[nH+]1, 9.616
acetoxy: CC(=O)Oc1ccnc(C(C)=O)n1, CC(=O)Oc1cc[nH+]c(C(C)=O)n1, 9.647
dimethylamino: CC(=O)c1nccc(N(C)C)n1, CC(=O)c1nc(N(C)C)cc[nH+]1, 10.275